Computed positions (Å) and forces (eV/Å, ±0.009), distorted molecules. Atoms in the order of the SMILES, hydrogens last

CN(C)C[C@H](N=O)Oc1ccccc1

Energy above the relaxed shape: 10.404 eV

Positions:
C1 -1.766 -1.576 -1.056
N2 -2.279 -0.940 0.284
C3 -3.857 -0.831 0.058
C4 -1.914 0.627 0.408
C5 -0.626 0.378 0.711
N6 -0.645 1.884 1.722
O7 0.302 2.849 1.192
O8 0.188 0.694 -0.264
C9 1.533 0.636 -0.153
C10 2.159 0.528 -1.296
C11 3.462 0.031 -1.369
C12 4.243 0.042 -0.154
C13 3.447 0.119 0.969
C14 2.097 0.363 1.096
H15 -1.969 -1.166 -2.012
H16 -0.749 -1.293 -0.973
H17 -2.118 -2.412 -1.154
H18 -3.962 -1.977 -0.349
H19 -4.316 -0.604 -0.992
H20 -4.319 -0.710 0.860
H21 -2.573 0.929 1.265
H22 -2.187 1.173 -0.584
H23 -0.420 -0.207 1.409
H24 1.834 0.555 -2.406
H25 4.142 -0.171 -1.993
H26 5.384 -0.325 0.053
H27 3.704 -0.140 1.974
H28 1.586 0.575 2.023

Forces:
C1 3.147 10.266 3.004
N2 -4.736 2.104 -3.449
C3 5.304 -6.679 -9.853
C4 -6.978 -3.024 -2.849
C5 3.308 10.069 -1.642
N6 5.578 4.605 -2.281
O7 -5.110 -5.253 2.630
O8 -0.135 0.227 -2.381
C9 -2.851 -0.898 3.757
C10 3.407 -1.760 -7.311
C11 -0.748 2.835 8.086
C12 0.214 -1.978 0.639
C13 -0.063 -0.300 3.271
C14 0.401 1.242 -2.793
H15 -1.217 1.714 -0.770
H16 1.497 -1.481 -0.102
H17 -2.670 -9.682 -0.009
H18 -0.476 1.661 2.016
H19 1.161 1.634 1.967
H20 -4.249 1.463 6.689
H21 0.784 -0.032 -0.872
H22 0.845 -0.732 1.969
H23 2.092 -5.633 5.424
H24 -0.971 0.369 2.430
H25 3.420 -1.300 -6.758
H26 -2.994 1.018 -1.197
H27 1.891 0.021 0.406
H28 0.152 -0.474 -0.020

C=CCC#CCOC

Energy above the relaxed shape: 8.722 eV

Positions:
C1 1.479 -2.002 0.128
C2 1.587 -1.550 -1.255
C3 1.448 -0.476 -1.741
C4 0.483 0.569 -1.020
C5 -0.085 1.244 -0.417
C6 -0.779 2.144 0.486
O7 -0.965 1.556 1.914
C8 -1.914 0.497 1.639
H9 1.688 -3.043 0.544
H10 0.700 -1.265 0.748
H11 2.182 -2.606 -1.852
H12 0.733 -0.750 -2.554
H13 2.253 0.093 -2.274
H14 -0.211 3.049 0.733
H15 -1.563 2.218 0.151
H16 -2.981 0.560 1.273
H17 -1.598 -0.477 1.224
H18 -2.203 -0.011 2.625

Forces:
C1 -2.769 2.524 -1.751
C2 6.134 -23.231 12.537
C3 -6.022 18.823 -9.234
C4 13.214 -14.660 -11.938
C5 -10.008 12.842 11.942
C6 14.370 -1.962 8.008
O7 -1.703 -0.939 -3.970
C8 -1.574 -3.102 3.547
H9 -0.342 1.642 -1.040
H10 2.504 -2.019 -1.114
H11 -1.689 3.667 1.109
H12 0.382 0.693 -0.832
H13 -0.368 -0.585 0.660
H14 -0.415 -0.169 -0.656
H15 -14.723 2.561 -5.559
H16 1.271 1.661 -0.386
H17 1.107 0.966 -0.912
H18 0.631 1.289 -0.411